Calculated conformers (isolated molecules, atoms numbered as in the SMILES, hydrogens last, from a machine-learned potential, ±0.004 eV)

C[C@@H](c1cccc(NCc2ccccc2F)c1)[C@H]1CCSCS1

{"conformer": "1", "shape": "C1-C2-C3-C4 -131°; C6-C7-N8-C9 167°; C7-N8-C9-C10 79°; N8-C9-C10-C11 18°; C1-C2-C18-C19 178°", "relative_energy_ev": 0.000}
{"conformer": "2", "shape": "C1-C2-C3-C4 29°; C6-C7-N8-C9 139°; C7-N8-C9-C10 -74°; N8-C9-C10-C11 67°; C1-C2-C18-C19 157°; C2 on C18 equatorial", "relative_energy_ev": 0.008}
{"conformer": "3", "shape": "C1-C2-C3-C4 -139°; C6-C7-N8-C9 26°; C7-N8-C9-C10 61°; N8-C9-C10-C11 -118°; C1-C2-C18-C19 168°", "relative_energy_ev": 0.037}
{"conformer": "4", "shape": "C1-C2-C3-C4 -137°; C6-C7-N8-C9 166°; C7-N8-C9-C10 -179°; N8-C9-C10-C11 -39°; C1-C2-C18-C19 168°", "relative_energy_ev": 0.074}
{"conformer": "5", "shape": "C1-C2-C3-C4 58°; C6-C7-N8-C9 -164°; C7-N8-C9-C10 -83°; N8-C9-C10-C11 -1°; C1-C2-C18-C19 55°", "relative_energy_ev": 0.083}

C#C[C@@H](OC#Cc1ccc(NO)cc1OC)C(=O)OCC

{"conformer": "1", "shape": "C2-C3-O4-C5 179°; C9-C10-N11-O12 -25°; C10-N11-O12-H27 121°; C13-C14-O15-C16 1°; C2-C3-C17-O18 98°", "relative_energy_ev": 0.000}
{"conformer": "2", "shape": "C2-C3-O4-C5 177°; C9-C10-N11-O12 -157°; C10-N11-O12-H27 -124°; C13-C14-O15-C16 0°; C2-C3-C17-O18 95°", "relative_energy_ev": 0.038}
{"conformer": "3", "shape": "C2-C3-O4-C5 70°; C9-C10-N11-O12 -24°; C10-N11-O12-H27 121°; C13-C14-O15-C16 1°; C2-C3-C17-O18 23°", "relative_energy_ev": 0.059}
{"conformer": "4", "shape": "C2-C3-O4-C5 179°; C9-C10-N11-O12 -24°; C10-N11-O12-H27 121°; C13-C14-O15-C16 -1°; C2-C3-C17-O18 94°", "relative_energy_ev": 0.060}
{"conformer": "5", "shape": "C2-C3-O4-C5 53°; C9-C10-N11-O12 157°; C10-N11-O12-H27 123°; C13-C14-O15-C16 1°; C2-C3-C17-O18 -121°", "relative_energy_ev": 0.096}

CN(C)[C@@H]1CCC[C@@H](CO)C1

{"conformer": "1", "shape": "C1-N2-C4-C5 -62°; C7-C8-C9-O10 -175°; C8-C9-O10-H28 -179°; N2 on C4 axial; C9 on C8 equatorial", "relative_energy_ev": 0.000}
{"conformer": "2", "shape": "C1-N2-C4-C5 -58°; C7-C8-C9-O10 -176°; C8-C9-O10-H28 65°; N2 on C4 axial; C9 on C8 equatorial", "relative_energy_ev": 0.003}
{"conformer": "3", "shape": "C1-N2-C4-C5 -58°; C7-C8-C9-O10 64°; C8-C9-O10-H28 -179°; N2 on C4 axial; C9 on C8 equatorial", "relative_energy_ev": 0.023}
{"conformer": "4", "shape": "C1-N2-C4-C5 -179°; C7-C8-C9-O10 -61°; C8-C9-O10-H28 180°; N2 on C4 equatorial; C9 on C8 axial", "relative_energy_ev": 0.090}
{"conformer": "5", "shape": "C1-N2-C4-C5 -72°; C7-C8-C9-O10 -174°; C8-C9-O10-H28 -67°; N2 on C4 equatorial; C9 on C8 axial", "relative_energy_ev": 0.093}

CN(C)[C@@H]1CCC[C@H](CO)C1

{"conformer": "1", "shape": "C1-N2-C4-C5 -73°; C7-C8-C9-O10 173°; C8-C9-O10-H28 63°; N2 on C4 equatorial; C9 on C8 equatorial", "relative_energy_ev": 0.000}
{"conformer": "2", "shape": "C1-N2-C4-C5 -73°; C7-C8-C9-O10 61°; C8-C9-O10-H28 180°; N2 on C4 equatorial; C9 on C8 equatorial", "relative_energy_ev": 0.001}
{"conformer": "3", "shape": "C1-N2-C4-C5 72°; C7-C8-C9-O10 63°; C8-C9-O10-H28 -67°; N2 on C4 equatorial; C9 on C8 equatorial", "relative_energy_ev": 0.002}
{"conformer": "4", "shape": "C1-N2-C4-C5 178°; C7-C8-C9-O10 174°; C8-C9-O10-H28 179°; N2 on C4 equatorial; C9 on C8 equatorial", "relative_energy_ev": 0.003}
{"conformer": "5", "shape": "C1-N2-C4-C5 73°; C7-C8-C9-O10 177°; C8-C9-O10-H28 -65°; N2 on C4 equatorial; C9 on C8 equatorial", "relative_energy_ev": 0.004}

C#C[C@@]1(P(C)C)CCCC[C@H](NC)[C@@H]1B(O)O

{"conformer": "1", "shape": "C2-C3-P4-C5 -59°; C10-C11-N12-C13 157°; C11-C14-B15-O16 52°; C14-B15-O16-H39 -11°; C14-B15-O17-H40 180°; hydrogen bond O16-H···N12 1.89 Å", "relative_energy_ev": 0.000}
{"conformer": "2", "shape": "C2-C3-P4-C5 55°; C10-C11-N12-C13 66°; C11-C14-B15-O16 121°; C14-B15-O16-H39 4°; C14-B15-O17-H40 177°", "relative_energy_ev": 0.215}
{"conformer": "3", "shape": "C2-C3-P4-C5 49°; C10-C11-N12-C13 77°; C11-C14-B15-O16 111°; C14-B15-O16-H39 -179°; C14-B15-O17-H40 -178°", "relative_energy_ev": 0.237}
{"conformer": "4", "shape": "C2-C3-P4-C5 60°; C10-C11-N12-C13 71°; C11-C14-B15-O16 110°; C14-B15-O16-H39 -176°; C14-B15-O17-H40 175°", "relative_energy_ev": 0.350}

COC(=O)c1cc(Br)c(Cl)cc1/C(N)=N/O

{"conformer": "1", "shape": "C1-O2-C3-O4 1°; O2-C3-C5-C6 36°; C11-C12-C13-N14 124°; C12-C13-N14-H22 171°; C13-N15-O16-H24 177°; hydrogen bond N14-H···O4 1.96 Å", "relative_energy_ev": 0.000}
{"conformer": "2", "shape": "C1-O2-C3-O4 7°; O2-C3-C5-C6 -132°; C11-C12-C13-N14 46°; C12-C13-N14-H22 34°; C13-N15-O16-H24 -177°", "relative_energy_ev": 0.012}
{"conformer": "3", "shape": "C1-O2-C3-O4 0°; O2-C3-C5-C6 54°; C11-C12-C13-N14 158°; C12-C13-N14-H22 -171°; C13-N15-O16-H24 180°; hydrogen bond N14-H···O4 1.95 Å", "relative_energy_ev": 0.041}
{"conformer": "4", "shape": "C1-O2-C3-O4 8°; O2-C3-C5-C6 -134°; C11-C12-C13-N14 55°; C12-C13-N14-H22 -167°; C13-N15-O16-H24 -175°", "relative_energy_ev": 0.055}